Distorted molecules: computed positions (Å), relaxed positions (Å), forces (eV/Å, ±0.009) and work on the way back, half of force times distance (eV); atoms in the order of the SMILES, hydrogens last

CC(=O)N/C=C/C[SiH3]

atom,x (Å),y (Å),z (Å),x0 (Å),y0 (Å),z0 (Å),Fx (eV/Å),Fy (eV/Å),Fz (eV/Å),work (eV)
C1,-3.339,1.942,0.332,-3.284,1.877,0.352,1.671,-8.912,1.481,0.350
C2,-1.822,1.685,0.731,-1.834,1.657,0.698,-5.042,-3.752,-4.777,0.162
O3,-1.275,2.497,1.345,-1.196,2.444,1.369,3.263,2.562,2.652,0.093
N4,-1.399,0.478,0.196,-1.290,0.494,0.218,7.549,2.911,3.339,0.471
C5,0.195,0.110,0.320,0.031,0.122,0.477,-7.781,6.529,2.504,0.874
C6,0.572,-1.034,0.064,0.571,-1.032,0.078,6.066,-2.425,0.760,0.000
C7,1.977,-1.405,0.348,2.002,-1.398,0.321,1.866,-0.116,-2.422,0.056
Si8,3.140,-1.459,-1.378,2.986,-1.474,-1.277,-4.959,-2.307,2.154,0.508
H9,-3.753,1.324,-0.499,-3.624,1.257,-0.476,0.704,0.210,0.473,0.044
H10,-3.404,2.837,0.079,-3.424,2.925,0.107,-0.949,8.050,-1.570,0.342
H11,-3.856,1.599,1.206,-3.888,1.652,1.230,-0.700,0.586,0.501,0.033
H12,-1.899,-0.110,-0.321,-1.869,-0.121,-0.325,-2.832,-2.291,-2.437,-0.025
H13,0.541,0.765,1.071,0.577,0.866,1.038,0.980,0.933,0.095,0.063
H14,0.019,-1.637,-0.450,-0.036,-1.739,-0.477,-3.184,-3.822,-2.928,0.322
H15,2.113,-2.345,0.811,2.074,-2.370,0.815,-0.189,-1.267,0.349,0.020
H16,2.521,-0.729,0.970,2.470,-0.669,0.985,-0.061,0.869,0.507,0.031
H17,4.355,-1.931,-1.036,4.362,-1.945,-1.017,2.864,-0.939,0.556,0.022
H18,3.076,-0.195,-1.853,3.039,-0.138,-1.899,0.136,2.673,-1.276,0.103
H19,2.358,-2.454,-2.215,2.333,-2.409,-2.217,0.596,0.509,0.041,0.004

Sum of the work: 3.472 eV. Energy above the relaxed shape: 3.543 eV

CN(Cc1cccs1)C(=O)CC(N)=O

atom,x (Å),y (Å),z (Å),x0 (Å),y0 (Å),z0 (Å),Fx (eV/Å),Fy (eV/Å),Fz (eV/Å),work (eV)
C1,1.239,-1.588,0.265,1.239,-1.588,0.265,0.003,0.024,-0.020,0.000
N2,0.070,-1.221,-0.514,0.070,-1.221,-0.514,-0.029,0.005,0.013,0.000
C3,-1.221,-1.381,0.149,-1.221,-1.381,0.149,0.027,-0.006,-0.026,0.000
C4,-1.500,-0.292,1.137,-1.500,-0.292,1.137,0.026,-0.117,0.069,0.000
C5,-1.492,-0.387,2.503,-1.492,-0.387,2.503,0.444,-2.245,1.193,0.000
C6,-1.766,0.849,3.149,-1.766,0.849,3.149,0.012,-0.012,0.078,0.000
C7,-1.970,1.860,2.255,-1.970,1.860,2.255,-0.004,-0.029,0.002,0.000
S8,-1.840,1.320,0.635,-1.840,1.320,0.635,0.002,-0.003,0.023,0.000
C9,0.092,-0.492,-1.654,0.092,-0.492,-1.654,0.000,-0.014,0.007,0.000
O10,-0.922,0.025,-2.116,-0.922,0.025,-2.116,-0.012,0.005,-0.005,0.000
C11,1.422,-0.284,-2.346,1.422,-0.284,-2.346,0.013,0.030,0.002,0.000
C12,2.067,1.005,-1.849,2.067,1.005,-1.849,-0.010,-0.038,-0.014,0.000
N13,1.287,2.101,-2.003,1.287,2.101,-2.003,0.033,0.039,0.014,0.000
O14,3.184,1.026,-1.369,3.184,1.026,-1.369,0.005,0.004,0.006,0.000
H15,1.344,-2.671,0.316,1.344,-2.671,0.316,-0.001,-0.015,0.000,0.000
H16,1.124,-1.197,1.276,1.124,-1.197,1.276,0.000,0.000,0.022,0.000
H17,2.142,-1.154,-0.151,2.142,-1.154,-0.151,0.004,-0.004,-0.002,0.000
H18,-1.984,-1.415,-0.623,-1.984,-1.415,-0.623,-0.008,0.000,-0.004,0.000
H19,-1.208,-2.335,0.676,-1.208,-2.335,0.676,0.002,0.007,0.011,0.000
H20,-1.285,-1.409,3.074,-1.304,-1.317,3.021,-0.487,2.414,-1.356,0.152
H21,-1.808,0.981,4.219,-1.808,0.981,4.219,-0.001,-0.003,0.000,0.000
H22,-2.196,2.893,2.464,-2.196,2.893,2.464,0.004,-0.008,0.001,0.000
H23,2.129,-1.092,-2.203,2.129,-1.092,-2.203,0.013,-0.012,0.002,0.000
H24,1.194,-0.181,-3.405,1.194,-0.181,-3.405,0.000,-0.002,-0.007,0.000
H25,1.600,2.960,-1.589,1.600,2.960,-1.589,-0.009,-0.019,-0.007,0.000
H26,0.316,1.988,-2.238,0.316,1.988,-2.238,-0.027,-0.003,-0.002,0.000

Sum of the work: 0.152 eV. Energy above the relaxed shape: 0.169 eV

NCSCOC(F)(F)F

atom,x (Å),y (Å),z (Å),x0 (Å),y0 (Å),z0 (Å),Fx (eV/Å),Fy (eV/Å),Fz (eV/Å),work (eV)
N1,-0.181,2.041,-1.140,-0.181,2.041,-1.140,0.021,-0.013,0.010,0.000
C2,1.128,1.580,-0.768,1.128,1.580,-0.768,0.026,-0.022,-0.012,0.000
S3,1.359,0.974,0.948,1.359,0.974,0.948,-0.040,-0.012,-0.016,0.000
C4,0.676,-0.654,0.770,0.676,-0.654,0.770,0.429,0.040,0.067,0.000
O5,-0.757,-0.574,0.576,-0.757,-0.574,0.576,-0.527,-1.467,0.816,0.000
C6,-1.376,-1.761,0.493,-1.376,-1.761,0.493,0.067,-0.499,0.916,0.000
F7,-0.934,-2.499,-0.533,-0.934,-2.499,-0.533,-0.175,-0.088,1.524,0.000
F8,-1.164,-2.724,1.924,-1.213,-2.502,1.593,-0.544,2.738,-4.130,1.001
F9,-2.666,-1.543,0.321,-2.666,-1.543,0.321,0.926,-0.704,0.871,0.000
H10,-0.453,2.830,-0.571,-0.453,2.830,-0.571,-0.019,0.019,0.008,0.000
H11,-0.868,1.316,-0.987,-0.868,1.316,-0.987,-0.024,0.015,-0.018,0.000
H12,1.436,0.771,-1.429,1.436,0.771,-1.429,0.005,-0.001,-0.008,0.000
H13,1.846,2.390,-0.872,1.846,2.390,-0.872,0.004,0.015,-0.002,0.000
H14,1.114,-1.165,-0.086,1.114,-1.165,-0.086,-0.038,0.003,-0.003,0.000
H15,0.887,-1.204,1.685,0.887,-1.204,1.685,-0.109,-0.025,-0.020,0.000

Sum of the work: 1.001 eV. Energy above the relaxed shape: 1.480 eV